# Computed conformers (isolated molecules, atoms numbered as in the SMILES, hydrogens last, machine-learned potential, ±0.1 kcal/mol)

## O/C(=C\Oc1ccccc1)CCl

conformer  shape                                                                        relative energy (kcal/mol)
1          H13-O1-C2-C3 2°; C2-C3-O4-C5 -141°; C3-O4-C5-C6 -159°; O1-C2-C11-Cl12 70°    0.00
2          H13-O1-C2-C3 -3°; C2-C3-O4-C5 -138°; C3-O4-C5-C6 -159°; O1-C2-C11-Cl12 -69°  0.11

## C#CCC[C@@H](O)[C@@H](O)CC=C

conformer  shape                                                                                                                         relative energy (kcal/mol)
1          C2-C3-C4-C5 180°; C3-C4-C5-O6 64°; C4-C5-O6-H18 174°; C4-C5-C7-O8 -179°; C5-C7-O8-H20 162°; hydrogen bond O6-H···O8 2.23 Å    0.00
2          C2-C3-C4-C5 58°; C3-C4-C5-O6 -77°; C4-C5-O6-H18 48°; C4-C5-C7-O8 49°; C5-C7-O8-H20 163°                                       0.58
3          C2-C3-C4-C5 -62°; C3-C4-C5-O6 76°; C4-C5-O6-H18 -48°; C4-C5-C7-O8 59°; C5-C7-O8-H20 164°                                      0.61
4          C2-C3-C4-C5 -55°; C3-C4-C5-O6 -177°; C4-C5-O6-H18 175°; C4-C5-C7-O8 -178°; C5-C7-O8-H20 164°; hydrogen bond O6-H···O8 2.21 Å  0.95
5          C2-C3-C4-C5 180°; C3-C4-C5-O6 57°; C4-C5-O6-H18 80°; C4-C5-C7-O8 -66°; C5-C7-O8-H20 178°; hydrogen bond O6-H···O8 2.21 Å      1.20

## CC[C@@H]1CCCC[C@@H]1/C=C/[C@H]1C[C@H]2SCN[C@@H]2CN1

conformer  shape                                                                                                                                                                 relative energy (kcal/mol)
1          C1-C2-C3-C4 -176°; C7-C8-C9-C10 112°; C9-C10-C11-C12 -112°; C2 on C3 equatorial; C9 on C8 axial; C10 on C11 equatorial; S14 on C13 equatorial; N16 on C17 equatorial  0.00
2          C1-C2-C3-C4 -68°; C7-C8-C9-C10 122°; C9-C10-C11-C12 125°; C2 on C3 equatorial; C9 on C8 axial; C10 on C11 equatorial; S14 on C13 equatorial; N16 on C17 equatorial    0.14
3          C1-C2-C3-C4 -67°; C7-C8-C9-C10 118°; C9-C10-C11-C12 -135°; C2 on C3 equatorial; C9 on C8 axial; C10 on C11 equatorial; S14 on C13 equatorial; N16 on C17 equatorial   1.19
4          C1-C2-C3-C4 -174°; C7-C8-C9-C10 120°; C9-C10-C11-C12 123°; C2 on C3 equatorial; C9 on C8 axial; C10 on C11 equatorial; S14 on C13 equatorial; N16 on C17 equatorial   1.37
5          C1-C2-C3-C4 -67°; C7-C8-C9-C10 124°; C9-C10-C11-C12 124°; C2 on C3 equatorial; C9 on C8 axial; C10 on C11 equatorial; S14 on C13 equatorial; N16 on C17 equatorial    1.92

## CC[C@@H]1CCCC[C@@H]1/C=C/[C@H]1C[C@H]2SCN[C@H]2CN1

conformer  shape                                                     relative energy (kcal/mol)
1          C1-C2-C3-C4 -69°; C7-C8-C9-C10 120°; C9-C10-C11-C12 125°  0.00
2          C1-C2-C3-C4 -74°; C7-C8-C9-C10 6°; C9-C10-C11-C12 116°    0.96
3          C1-C2-C3-C4 -74°; C7-C8-C9-C10 9°; C9-C10-C11-C12 120°    0.97
4          C1-C2-C3-C4 -71°; C7-C8-C9-C10 -1°; C9-C10-C11-C12 112°   1.75
5          C1-C2-C3-C4 -72°; C7-C8-C9-C10 129°; C9-C10-C11-C12 120°  2.01

## CC[C@@H]1CCCC[C@@H]1/C=C\[C@@H]1C[C@H]2SCN[C@H]2CN1

conformer  shape                                                                                                                                                           relative energy (kcal/mol)
1          C1-C2-C3-C4 -57°; C7-C8-C9-C10 128°; C9-C10-C11-C12 -167°; C2 on C3 axial; C9 on C8 equatorial; C10 on C11 equatorial; S14 on C13 axial; N16 on C17 equatorial  0.00
2          C1-C2-C3-C4 -68°; C7-C8-C9-C10 -168°; C9-C10-C11-C12 -66°; C2 on C3 axial; C9 on C8 equatorial; C10 on C11 equatorial; S14 on C13 axial; N16 on C17 equatorial  1.60
3          C1-C2-C3-C4 -66°; C7-C8-C9-C10 160°; C9-C10-C11-C12 -138°                                                                                                       2.25
4          C1-C2-C3-C4 -63°; C7-C8-C9-C10 -27°; C9-C10-C11-C12 -129°; C2 on C3 axial; C9 on C8 equatorial; C10 on C11 equatorial; S14 on C13 axial; N16 on C17 equatorial  2.60

## CC(C)(C)[C@@H]1CCC[C@@H](N)C1

conformer  shape                                                                        relative energy (kcal/mol)
1          C1-C2-C5-C6 63°; C8-C9-N10-H29 -179°; C2 on C5 equatorial; N10 on C9 axial   0.00
2          C1-C2-C5-C6 -58°; C8-C9-N10-H29 -178°; C2 on C5 equatorial; N10 on C9 axial  0.64
3          C1-C2-C5-C6 -41°; C8-C9-N10-H29 60°; C2 on C5 axial; N10 on C9 equatorial    4.03
4          C1-C2-C5-C6 -49°; C8-C9-N10-H29 -52°                                         4.04
5          C1-C2-C5-C6 -167°; C8-C9-N10-H29 -179°                                       4.55